## Bond strengths of CCC1CCOCO1 (computed, gas phase, 298.15 K, ±0.5 kcal/mol)

bond: radicals formed; bond dissociation enthalpy (kcal/mol)
C-H: CCC1[CH]COCO1 + [H]; 101.9
C-H: [CH2]CC1CCOCO1 + [H]; 101.6
C-H: C[CH]C1CCOCO1 + [H]; 100.1
C-H: CCC1C[CH]OCO1 + [H]; 96.3
C-H: CCC1CCO[CH]O1 + [H]; 96.0
C-H: CC[C]1CCOCO1 + [H]; 95.5
C-C: [CH3] + [CH2]C1CCOCO1; 91.0
C-C: [CH2]C + [CH]1CCOCO1; 88.3